## Computed enthalpies of isomers (isolated molecules, 298.15 K)

### C8H11F3O2 (±0.01 eV)

isomer: enthalpy above the lowest of these (eV)
C=C[C@H](O)C[C@H](C=C)OC(F)(F)F: 0.000
C=C[C@H](O)C[C@@H](C=C)OC(F)(F)F: 0.031

### C14H14O2 (±0.011 eV)

O=C(O)[C@@H]1C=C[C@H](Cc2ccccc2)C=C1: 0.000
O=C(O)[C@@H]1C=C[C@@H](Cc2ccccc2)C=C1: 0.000

### C11H12O (±0.02 eV)

C=CC(=O)CCc1ccccc1: 0.000
Cc1ccc(C=C=CCO)cc1: 1.021
COC=C=Cc1ccc(C)cc1: 1.380
COCC=C=Cc1ccccc1: 1.541
C(=Cc1ccco1)=CC1CCC1: 2.419
C(=CCC1CC1)=Cc1ccco1: 2.525

### C7H13BO2S (±0.009 eV)

C=C[C@H](S)C[C@@H](C=C)B(O)O: 0.000
C=C[C@H](S)C[C@H](C=C)B(O)O: 0.021

### C5H7F3O3S (±0.01 eV)

CS(=O)(=O)[C@H]1C[C@@H]1OC(F)(F)F: 0.000
CS(=O)(=O)[C@H]1C[C@H]1OC(F)(F)F: 0.141

### C9H17N3O3 (±0.011 eV)

NC[C@H]1CCC[C@H](C=O)[C@@]1(NN)C(=O)O: 0.000
NC[C@H]1CCC[C@@H](C=O)[C@]1(NN)C(=O)O: 0.002
NC[C@H]1CCC[C@H](C=O)[C@]1(NN)C(=O)O: 0.041
NC[C@H]1CCC[C@@H](C=O)[C@@]1(NN)C(=O)O: 0.050

### C13H19NS (±0.03 eV)

Nc1ccccc1SCC1CCCCC1: 0.000
c1cc(CCC[C@H]2CCCCS2)ccn1: 0.375
c1ccc(NC[C@H]2CCCCCS2)cc1: 0.590

### C9H13NO2 (±0.01 eV)

N#CC[C@@H]1CC[C@@H](C(=O)O)CC1: 0.000
N#CC[C@@H]1CC[C@H](C(=O)O)CC1: 0.010